## Enthalpies of isomers of C6H11NOS, computed (gas phase, 298.15 K, from a machine-learned potential, ±0.8 kJ/mol)

isomer: relative enthalpy (kJ/mol)
CSC/C=C/NC(C)=O: 3
CSC/C=C\NC(C)=O: 0